Geometry (calculated, gas phase, Å, at the energy minimum)

43
C12H21N5O4S
C 1.346 -0.469 1.501
H 1.465 0.958 -3.377
H -1.087 4.453 -3.798
H -0.671 -1.721 3.338
H -2.312 -3.877 0.645
N -2.290 1.817 -4.823
H -1.499 -0.348 -0.337
H 2.397 0.899 0.190
H 2.256 -2.300 1.461
H 2.107 1.810 -1.939
C -0.633 2.405 -3.487
H -0.051 1.255 3.168
C 1.433 0.845 0.692
C -2.169 -2.860 1.005
S -0.435 -2.561 0.829
O -0.154 -2.660 -0.585
H -1.494 0.801 0.993
H 1.373 1.691 1.380
C -0.865 0.123 0.414
C 1.531 -0.214 3.002
C 0.170 0.238 3.503
N 0.475 0.469 -1.645
H -2.727 -2.162 0.388
O 0.410 2.590 -2.658
O 1.347 -0.666 -1.656
C -0.212 -0.875 1.389
H 0.078 0.221 4.587
H -1.109 0.281 -3.905
H 1.804 -1.156 3.483
H 2.338 0.496 3.174
C -0.765 -0.762 2.826
H 0.743 -1.421 -1.568
H -0.086 1.960 -0.396
N -1.282 3.483 -3.966
H -2.450 -2.786 2.050
H 2.345 -1.478 0.038
H -1.813 -0.464 2.835
N -2.296 3.114 -4.779
C 0.245 0.929 -0.270
N 2.364 -1.386 1.044
C 1.206 1.440 -2.436
O 0.251 -3.445 1.731
C -1.284 1.331 -4.038
SMILES: CS(=O)(=O)[C@@]12CCC[C@]1(N)C[C@@H](N(O)COc1cnn[nH]1)C2

43
C12H21N5O4S
C 2.025 0.938 2.171
O -0.865 1.148 -3.759
C -1.937 -1.902 -1.239
H -1.080 -2.114 -3.201
H -0.339 -3.203 -2.028
C 1.323 -0.128 0.088
H -2.851 -2.421 -1.519
C -0.085 0.462 0.048
C -0.544 1.305 4.664
H -0.112 1.525 0.272
H -1.320 3.018 -0.827
H 2.484 1.696 1.533
O 3.160 -0.829 1.306
N -1.043 0.232 5.339
C 1.137 -1.449 -0.637
C -0.614 0.116 -1.354
N 1.818 -0.323 1.453
C 0.275 -1.125 -1.866
H 2.067 -1.921 -0.943
H 1.845 -0.237 -2.834
H 0.601 -2.129 0.032
H -1.481 3.565 -2.516
C -2.068 -0.383 -1.364
S -0.425 1.523 -2.441
H -0.707 -0.045 0.791
H -2.661 0.071 -0.571
H 2.665 0.717 3.023
H 0.618 -0.637 -3.816
H 0.470 -1.180 3.045
H -2.533 -0.149 -2.323
H -2.586 2.313 -1.891
N 1.146 -0.948 -3.011
H 2.014 0.522 -0.461
C 0.169 0.834 3.594
H -1.704 -2.180 -0.209
O 0.896 2.065 -2.262
N -0.671 -0.867 4.748
C -0.764 -2.209 -2.160
N 0.061 -0.510 3.675
O 0.797 1.494 2.598
H -0.722 2.317 4.975
C -1.580 2.720 -1.838
H 3.122 -1.696 1.716
SMILES: CS(=O)(=O)[C@@]12CCC[C@]1(N)C[C@H](N(O)COc1cnn[nH]1)C2

42
C15H18N4O4S
H 1.684 0.811 -0.494
H 0.374 1.555 3.293
C 0.628 1.127 -3.015
C -1.743 0.481 -2.593
C 2.680 -1.228 4.164
C 1.369 -1.166 -0.082
C -2.542 1.823 0.377
N 1.964 0.941 4.425
C -0.209 -2.763 0.843
O 0.043 1.696 0.694
H -3.298 1.750 -0.398
H -2.135 -0.839 0.111
N 2.801 -0.044 4.757
C -0.796 1.179 -3.611
H -2.631 1.039 1.121
H 1.388 0.853 -3.746
H -1.357 -1.792 -1.142
C -0.071 -1.333 0.528
N 1.584 -0.059 -1.001
H -2.636 1.072 -2.401
C 0.852 -0.502 2.857
H -1.100 2.208 -3.776
C -0.295 -0.657 1.913
H -2.059 -0.491 -2.965
H 1.241 -1.369 -3.041
H 2.093 -1.076 0.722
C -1.215 -0.958 -0.459
C 1.723 -1.518 3.193
H 3.388 -1.976 4.491
H -2.587 2.804 0.846
O 0.394 -1.213 -2.611
S -0.938 1.794 -0.363
C 0.517 0.046 -1.958
H 1.585 -2.091 -0.611
H -0.835 0.655 -4.563
H 0.905 2.080 -2.572
O -1.404 -0.340 2.270
C 1.019 0.719 3.519
H 1.664 -2.505 2.754
N -0.281 -3.888 1.106
C -0.892 0.255 -1.334
O -0.872 2.922 -1.247
SMILES: CS(=O)(=O)[C@@]12CCC[C@@]1(O)NC[C@@](C#N)(C(=O)c1ccnnc1)C2

44
C13H24N2O3S2
C 1.456 -1.247 1.974
H -0.364 0.805 5.115
H 0.223 2.802 1.377
H 0.977 -1.690 -1.287
H 1.223 1.698 -1.269
C -0.425 0.262 -3.021
H -0.082 2.848 -1.015
C -1.173 0.118 -4.342
H 0.980 1.512 4.187
H -1.862 1.496 -2.057
C -1.321 0.574 -1.821
C 0.630 -0.023 1.579
C -0.606 0.831 -0.482
H -0.954 -2.314 -1.532
C -1.644 -1.931 -0.782
H -2.351 -1.307 -3.810
N 1.512 1.099 1.387
H 1.805 -2.857 0.567
H 3.073 -1.642 0.558
H 0.155 -0.647 -2.865
H 1.895 -0.247 -0.891
H -1.943 0.895 -4.419
H 1.826 3.002 0.654
H 2.071 1.284 2.206
C 0.986 2.316 0.767
C 0.411 1.968 -0.595
H 0.290 1.082 -3.123
H -2.334 -2.729 -0.521
H 0.820 -1.980 2.465
C 1.261 -1.025 -0.476
O -1.304 1.558 2.577
C 0.015 -0.414 0.196
H -0.478 0.264 -5.168
N -0.935 -1.515 0.395
O -1.732 -1.167 -4.536
H 2.255 -0.962 2.660
S -0.623 0.329 2.885
C 1.998 -1.789 0.637
S -2.667 -0.630 -1.561
O -1.408 -0.848 3.158
H -1.393 1.170 0.198
C 0.366 0.628 4.327
H 0.959 -0.252 4.557
H -1.586 -1.322 1.145
SMILES: CS(=O)(=O)[C@@]12CCC[C@@]13NCS[C@H](CCO)[C@@H]3CCN2